# Reaction enthalpies from bond strengths, computed (gas phase, 298.15 K, bond dissociation enthalpies in kJ/mol, ±2 kJ/mol)

CC(=O)N1CCC(S)CC1=O + water, O -> methanol, CO + O=CN1CCC(S)CC1=O: ΔH 76.8 kJ/mol
  broken: C-C in CC(=O)N1CCC(S)CC1=O 371.6, O-H in water, O 496.4
  formed: C-O in methanol, CO 384.1, C-H in O=CN1CCC(S)CC1=O 407.1